Effects of one substituent (calculated, gas phase, 298.15 K, ±2 kJ/mol)

Bond dissociation enthalpy

substituent: molecule; product; bond dissociation enthalpy (kJ/mol)
mercapto: O=C(CS)Nc1cccc(CO)c1; O=C([CH]S)Nc1cccc(CO)c1 + [H]; 369
phenyl: O=C(Cc1ccccc1)Nc1cccc(CO)c1; O=C([CH]c1ccccc1)Nc1cccc(CO)c1 + [H]; 373
methoxycarbonyl: COC(=O)CC(=O)Nc1cccc(CO)c1; COC(=O)[CH]C(=O)Nc1cccc(CO)c1 + [H]; 386
acetoxy: CC(=O)OCC(=O)Nc1cccc(CO)c1; CC(=O)O[CH]C(=O)Nc1cccc(CO)c1 + [H]; 387
ethyl: CCCC(=O)Nc1cccc(CO)c1; CC[CH]C(=O)Nc1cccc(CO)c1 + [H]; 392
bromo: O=C(CBr)Nc1cccc(CO)c1; O=C([CH]Br)Nc1cccc(CO)c1 + [H]; 393
nitro: O=C(C[N+](=O)[O-])Nc1cccc(CO)c1; O=C([CH][N+](=O)[O-])Nc1cccc(CO)c1 + [H]; 399
aminomethyl: NCCC(=O)Nc1cccc(CO)c1; NC[CH]C(=O)Nc1cccc(CO)c1 + [H]; 414

Deprotonation enthalpy

substituent: molecule; product; deprotonation enthalpy (kJ/mol)
carboxy: CN(C)CNC(=O)NCC(=O)O; CN(C)CNC(=O)[N-]CC(=O)O; 1443
nitro: CN(C)CNC(=O)NC[N+](=O)[O-]; CN(C)CNC(=O)[N-]C[N+](=O)[O-]; 1444
hydroxymethyl: CN(C)CNC(=O)NCCO; CN(C)CNC(=O)[N-]CCO; 1476
fluoro: CN(C)CNC(=O)NCF; CN(C)CNC(=O)[N-]CF; 1479
phenyl: CN(C)CNC(=O)NCc1ccccc1; CN(C)CNC(=O)[N-]Cc1ccccc1; 1484
ethynyl: C#CCNC(=O)NCN(C)C; C#CC[N-]C(=O)NCN(C)C; 1485
benzyl: CN(C)CNC(=O)NCCc1ccccc1; CN(C)CNC(=O)[N-]CCc1ccccc1; 1500
vinyl: C=CCNC(=O)NCN(C)C; C=CC[N-]C(=O)NCN(C)C; 1503

4-nitrophenyl: C=CCCC(C(=O)O)c1ccc([N+](=O)[O-])cc1; C=CCC[C-](C(=O)O)c1ccc([N+](=O)[O-])cc1; 1402
4-(trifluoromethyl)phenyl: C=CCCC(C(=O)O)c1ccc(C(F)(F)F)cc1; C=CCC[C-](C(=O)O)c1ccc(C(F)(F)F)cc1; 1430
4-chlorophenyl: C=CCCC(C(=O)O)c1ccc(Cl)cc1; C=CCC[C-](C(=O)O)c1ccc(Cl)cc1; 1450
silyl: C=CCCC([SiH3])C(=O)O; C=CCC[C-]([SiH3])C(=O)O; 1476
carboxymethyl: C=CCCC(CC(=O)O)C(=O)O; C=CCC[C-](CC(=O)O)C(=O)O; 1509
H: C=CCCCC(=O)O; C=CCC[CH-]C(=O)O; 1536